Conformers (computed, isolated molecules, atoms numbered as in the SMILES, hydrogens last, ±0.1 kcal/mol)

**N#CC1([C@@H](N)NN)CCCCCC1**

conformer,shape,relative energy (kcal/mol)
1,C2-C3-C4-N5 -178°; C3-C4-N5-H15 71°; C3-C4-N6-N7 172°; C4-N6-N7-H18 151°,0.00
2,C2-C3-C4-N5 -65°; C3-C4-N5-H15 -71°; C3-C4-N6-N7 178°; C4-N6-N7-H18 -87°,0.54
3,C2-C3-C4-N5 48°; C3-C4-N5-H15 52°; C3-C4-N6-N7 175°; C4-N6-N7-H18 -88°,0.68
4,C2-C3-C4-N5 -61°; C3-C4-N5-H15 67°; C3-C4-N6-N7 178°; C4-N6-N7-H18 -150°,0.71
5,C2-C3-C4-N5 -65°; C3-C4-N5-H15 -76°; C3-C4-N6-N7 168°; C4-N6-N7-H18 -168°,1.05

**C1CC[C@@H]2CCCC[C@@H]2CC1**

conformer,shape,relative energy (kcal/mol)
1,C3 on C4 axial; C10 on C9 equatorial,0.00
2,C3 on C4 axial; C10 on C9 equatorial,1.60
3,differs in other angles,3.54
4,differs in other angles,5.38
5,differs in other angles,6.46

**C1CC[C@@H]2CCCC[C@H]2CC1**

conformer,shape,relative energy (kcal/mol)
1,C3 on C4 equatorial; C10 on C9 equatorial,0.00
2,differs in other angles,4.37
3,differs in other angles,4.58

**O=CN(CCC(=O)O)Cc1ccncc1**

conformer,shape,relative energy (kcal/mol)
1,O1-C2-N3-C4 -3°; C2-N3-C4-C5 75°; N3-C4-C5-C6 68°; C4-C5-C6-O7 10°; C5-C6-O8-H21 -178°,0.00
2,O1-C2-N3-C4 178°; C2-N3-C4-C5 -109°; N3-C4-C5-C6 -80°; C4-C5-C6-O7 -25°; C5-C6-O8-H21 -180°,0.86
3,O1-C2-N3-C4 173°; C2-N3-C4-C5 112°; N3-C4-C5-C6 -68°; C4-C5-C6-O7 -23°; C5-C6-O8-H21 178°,1.23
4,O1-C2-N3-C4 174°; C2-N3-C4-C5 103°; N3-C4-C5-C6 79°; C4-C5-C6-O7 18°; C5-C6-O8-H21 -177°,1.66
5,O1-C2-N3-C4 174°; C2-N3-C4-C5 127°; N3-C4-C5-C6 -51°; C4-C5-C6-O7 119°; C5-C6-O8-H21 178°,1.75

**CC(C)CN(C=O)CN(C)C**

conformer,shape,relative energy (kcal/mol)
1,C1-C2-C4-N5 -178°; C2-C4-N5-C6 -107°; C4-N5-C6-O7 2°; C4-N5-C8-N9 65°; N5-C8-N9-C10 67°,0.00
2,C1-C2-C4-N5 180°; C2-C4-N5-C6 119°; C4-N5-C6-O7 177°; C4-N5-C8-N9 -60°; N5-C8-N9-C10 -69°,0.40
3,C1-C2-C4-N5 -64°; C2-C4-N5-C6 98°; C4-N5-C6-O7 -4°; C4-N5-C8-N9 69°; N5-C8-N9-C10 69°,0.41
4,C1-C2-C4-N5 -172°; C2-C4-N5-C6 -98°; C4-N5-C6-O7 178°; C4-N5-C8-N9 -74°; N5-C8-N9-C10 170°,0.81
5,C1-C2-C4-N5 -62°; C2-C4-N5-C6 -75°; C4-N5-C6-O7 -2°; C4-N5-C8-N9 88°; N5-C8-N9-C10 -64°,0.99

**O=[N+]([O-])c1coc(Cc2ccccc2)n1**

conformer,shape,relative energy (kcal/mol)
1,O1-N2-C4-C5 -179°; O6-C7-C8-C9 75°; C7-C8-C9-C10 63°,0.00
2,O1-N2-C4-C5 180°; O6-C7-C8-C9 -75°; C7-C8-C9-C10 -67°,0.00
3,O1-N2-C4-C5 180°; O6-C7-C8-C9 -73°; C7-C8-C9-C10 -73°,0.04
4,O1-N2-C4-C5 179°; O6-C7-C8-C9 -77°; C7-C8-C9-C10 -73°,0.04
5,O1-N2-C4-C5 0°; O6-C7-C8-C9 -178°; C7-C8-C9-C10 89°,1.38